Computed bonds broken and formed (isolated molecules, 298.15 K, bond dissociation enthalpies in kJ/mol, from a machine-learned potential, ±2 kJ/mol)

CS(=O)CCCN + chlorine (ClCl) → NCCCl + CS(=O)CCl
Broken: C-C in CS(=O)CCCN 382.0, Cl-Cl in chlorine (ClCl) 242.0
Formed: C-Cl in NCCCl 359.6, C-Cl in CS(=O)CCl 341.0
ΔH = 624.0 - 700.6 = -76.6 kJ/mol